**Conformers of COC[C@@H](C#N)C[S@@](C)=O (computed, gas phase, atoms numbered as in the SMILES, hydrogens last, ±0.4 kJ/mol)**

conformer: shape | ΔE (kJ/mol)
- 1: C1-O2-C3-C4 -68°; O2-C3-C4-C5 -177°; C3-C4-C7-S8 155°; C4-C7-S8-C9 -170° | 0.0
- 2: C1-O2-C3-C4 -178°; O2-C3-C4-C5 177°; C3-C4-C7-S8 171°; C4-C7-S8-C9 -171° | 0.9
- 3: C1-O2-C3-C4 173°; O2-C3-C4-C5 -72°; C3-C4-C7-S8 69°; C4-C7-S8-C9 -95° | 1.7
- 4: C1-O2-C3-C4 -178°; O2-C3-C4-C5 62°; C3-C4-C7-S8 75°; C4-C7-S8-C9 178° | 4.7
- 5: C1-O2-C3-C4 -176°; O2-C3-C4-C5 62°; C3-C4-C7-S8 166°; C4-C7-S8-C9 -175° | 5.5